**Tautomeric equilibria (computed, gas phase, 298.15 K, machine-learned potential, ±3 kJ/mol)**

| tautomer A | tautomer B | ΔH (A to B) (kJ/mol) | ΔG (A to B) (kJ/mol) |
| --- | --- | --- | --- |
| NCN=C(O)c1cccc(C(F)(F)F)c1 | NCNC(=O)c1cccc(C(F)(F)F)c1 | -42.5 | -45.3 |
| NCN=C(O)c1cccc(C(N)=O)c1 | NCNC(=O)c1cccc(C(N)=O)c1 | -44.5 | -46.9 |
| N=C(O)c1cccc(C(=O)NCN)c1 | NCNC(=O)c1cccc(C(N)=O)c1 | -49.3 | -50.4 |
| N=C(O)c1cccc(C(O)=NCN)c1 | NCNC(=O)c1cccc(C(N)=O)c1 | -95.0 | -98.7 |